# Calculated enthalpies of isomers (isolated molecules, 298.15 K, ±0.9 kJ/mol)

## C6H11F2NS

isomer: ΔH relative to the lowest isomer listed (kJ/mol)
- CS/C=C\N(C)CC(F)F: 9
- CS/C=C/N(C)CC(F)F: 0

## C10H18S

- C=CC[C@@H]1CC[C@H](SC)CC1: 3
- C=CC[C@@H]1CC[C@@H](SC)CC1: 0

## C10H16F3NO4

- NC[C@H]1O[C@@H](C(F)F)[C@H](C(=O)O)C[C@]1(F)CCO: 0
- NC[C@H]1O[C@H](C(F)F)[C@H](C(=O)O)C[C@@]1(F)CCO: 13
- NC[C@H]1O[C@H](C(F)F)[C@H](C(=O)O)C[C@]1(F)CCO: 14
- NC[C@H]1O[C@H](C(F)F)[C@@H](C(=O)O)C[C@]1(F)CCO: 12